Enthalpies of isomers (computed, gas phase, 298.15 K)

**C6H7BrO4 (±0.9 kJ/mol)**

| isomer | ΔH relative to the lowest isomer listed (kJ/mol) |
| --- | --- |
| O=C(Br)/C=C/[C@@H](O)CC(=O)O | 0 |
| O=C(Br)/C=C\[C@@H](O)CC(=O)O | 5 |

**C8H11NO (±1.9 kJ/mol)**

| isomer | ΔH relative to the lowest isomer listed (kJ/mol) |
| --- | --- |
| Nc1cccc(CCO)c1 | 40 |
| CC(=O)CC/C=C/CC#N | 118 |
| N#C[C@@H]1CCC[C@@H](C=O)C1 | 64 |
| CC(C)c1cccc(O)n1 | 0 |

**C14H17N3O2S2 (±4 kJ/mol)**

| isomer | ΔH relative to the lowest isomer listed (kJ/mol) |
| --- | --- |
| O=C(Nc1csc(COC2CCCC2)c1)Nc1nccs1 | 0 |
| CO[C@@H]1c2cc(O)ccc2C[C@H](SC)[C@H]1Cc1nnns1 | 152 |
| CN(C)c1cnc(CSc2cccc(S(C)(=O)=O)c2)cn1 | 79 |
| CS(=O)(=O)[C@@H]1CC[C@H](/C=C\c2snc3ccncc23)NC1 | 111 |
| O=S(=O)(Nc1ccccc1)[C@@H]1SCCCCc2[nH]cnc21 | 12 |

**C5H7BN4O7S (±1.2 kJ/mol)**

| isomer | ΔH relative to the lowest isomer listed (kJ/mol) |
| --- | --- |
| CC(=O)[C@@H](B(O)O/C=N/O)S(=O)(=O)c1nnon1 | 9 |
| CC(=O)[C@@H](B(O)O/C=N\O)S(=O)(=O)c1nnon1 | 0 |

**C8H7N3O (±2 kJ/mol)**

| isomer | ΔH relative to the lowest isomer listed (kJ/mol) |
| --- | --- |
| CC(=O)Nc1ccc(C#N)cn1 | 82 |
| Nc1nc2ccc(C=O)cc2[nH]1 | 66 |
| NC(=O)c1nc2ccccc2[nH]1 | 0 |
| c1cc2[nH]ncc2c2c1NCO2 | 209 |
| [N-]=[N+]=N/C=C\Oc1ccccc1 | 388 |
| C#Cc1ccc(NC(C)=O)nn1 | 330 |
| CC(=O)Nc1ccncc1C#N | 98 |
| C#CCc1nccc(C(N)=O)n1 | 230 |

**C13H13N (±1 kJ/mol)**

| isomer | ΔH relative to the lowest isomer listed (kJ/mol) |
| --- | --- |
| C#CC/C=C\C=N\Cc1ccccc1 | 10 |
| C#CC/C=C/C=N\Cc1ccccc1 | 13 |
| C#CC/C=C\C=N/Cc1ccccc1 | 27 |
| C#CC/C=C/C=N/Cc1ccccc1 | 0 |

**C6H8O2 (±1.5 kJ/mol)**

| isomer | ΔH relative to the lowest isomer listed (kJ/mol) |
| --- | --- |
| C#CCCCC(=O)O | 0 |
| O=CC/C=C/[C@@H]1CO1 | 111 |
| O=C[C@@H]1CC[C@H]1C=O | 30 |
| C=CCC(=O)OC=C | 0 |
| C=C/C=C(/C=O)OC | 70 |
| OCCC#C[C@@H]1CO1 | 206 |

**C9H14O3 (±0.9 kJ/mol)**

| isomer | ΔH relative to the lowest isomer listed (kJ/mol) |
| --- | --- |
| CC(C)C/C=C/C(=O)CC(=O)O | 0 |
| CC(C)C/C=C\C(=O)CC(=O)O | 9 |